Calculated forces (±0.00018 hartree/bohr), one bond to hydrogen stretched or pressed. Atoms in the order of the SMILES, hydrogens last

molecule,bond,relaxed length (bohr),length (bohr),"force on H, away from its neighbour (hartree/bohr)",energy above the relaxed shape (hartree)
N#Cc1ccc([C@@H](Br)CCl)cc1,C5–H14,2.044,1.800,0.1292,0.0139